Deprotonation enthalpies (computed, isolated molecules, 298.15 K, from a machine-learned potential, ±0.02 eV)

COOC=CC(N)=O:

ion formed: atom, deprotonation enthalpy (eV)
COOC=CC([NH-])=O: N, 15.476

COP(=O)(C=CC(C)=O)OC:

[CH2-]C(=O)C=CP(=O)(OC)OC: C, 15.287

COP(=O)(OC)OC=CCN:

COP(=O)(OC)OC=CC[NH-]: N, 16.687

COP(=O)(OC)OC=CCO:

COP(=O)(OC)OC=CC[O-]: O, 16.058

COc1ccc(C=CC(C)=O)cc1:

[CH2-]C(=O)C=Cc1ccc(OC)cc1: C, 15.693